## Enthalpies of homolysis (computed, gas phase, 298.15 K, from a machine-learned potential, ±1.8 kJ/mol)

### C#CC1CCN1

{"bond": "C-H", "radicals_formed": "[C]#CC1CCN1 + hydrogen atom, [H]", "enthalpy_of_homolysis_kj_per_mol": 553.8}
{"bond": "C-C", "radicals_formed": "[C]#C + [CH]1CCN1", "enthalpy_of_homolysis_kj_per_mol": 505.4}
{"bond": "C-H", "radicals_formed": "C#CC1[CH]CN1 + hydrogen atom, [H]", "enthalpy_of_homolysis_kj_per_mol": 429.4}
{"bond": "N-H", "radicals_formed": "C#CC1CC[N]1 + hydrogen atom, [H]", "enthalpy_of_homolysis_kj_per_mol": 399.7}
{"bond": "C-H", "radicals_formed": "C#CC1C[CH]N1 + hydrogen atom, [H]", "enthalpy_of_homolysis_kj_per_mol": 396.6}
{"bond": "C-H", "radicals_formed": "C#C[C]1CCN1 + hydrogen atom, [H]", "enthalpy_of_homolysis_kj_per_mol": 346.0}

### C1CC(C2CC2)N1

{"bond": "C-H", "radicals_formed": "[CH]1CC1C1CCN1 + hydrogen atom, [H]", "enthalpy_of_homolysis_kj_per_mol": 456.5}
{"bond": "C-H", "radicals_formed": "C1CC([C]2CC2)N1 + hydrogen atom, [H]", "enthalpy_of_homolysis_kj_per_mol": 447.1}
{"bond": "C-H", "radicals_formed": "[CH]1CNC1C1CC1 + hydrogen atom, [H]", "enthalpy_of_homolysis_kj_per_mol": 426.1}
{"bond": "C-C", "radicals_formed": "[CH]1CCN1 + [CH]1CC1", "enthalpy_of_homolysis_kj_per_mol": 404.9}
{"bond": "N-H", "radicals_formed": "C1CC(C2CC2)[N]1 + hydrogen atom, [H]", "enthalpy_of_homolysis_kj_per_mol": 395.4}
{"bond": "C-H", "radicals_formed": "[CH]1CC(C2CC2)N1 + hydrogen atom, [H]", "enthalpy_of_homolysis_kj_per_mol": 394.1}
{"bond": "C-H", "radicals_formed": "C1C[C](C2CC2)N1 + hydrogen atom, [H]", "enthalpy_of_homolysis_kj_per_mol": 386.9}

### C1CNC1

{"bond": "C-H", "radicals_formed": "[CH]1CNC1 + hydrogen atom, [H]", "enthalpy_of_homolysis_kj_per_mol": 423.4}
{"bond": "C-H", "radicals_formed": "[CH]1CCN1 + hydrogen atom, [H]", "enthalpy_of_homolysis_kj_per_mol": 397.2}
{"bond": "N-H", "radicals_formed": "C1C[N]C1 + hydrogen atom, [H]", "enthalpy_of_homolysis_kj_per_mol": 392.2}

### C=C(C)C1CCN1

{"bond": "C-H", "radicals_formed": "[CH]=C(C)C1CCN1 + hydrogen atom, [H]", "enthalpy_of_homolysis_kj_per_mol": 469.9}
{"bond": "C-H", "radicals_formed": "C=C(C)C1[CH]CN1 + hydrogen atom, [H]", "enthalpy_of_homolysis_kj_per_mol": 427.1}
{"bond": "C-C", "radicals_formed": "C=[C]C1CCN1 + methyl radical, [CH3]", "enthalpy_of_homolysis_kj_per_mol": 420.0}
{"bond": "C-C", "radicals_formed": "C=[C]C + [CH]1CCN1", "enthalpy_of_homolysis_kj_per_mol": 403.1}
{"bond": "N-H", "radicals_formed": "C=C(C)C1CC[N]1 + hydrogen atom, [H]", "enthalpy_of_homolysis_kj_per_mol": 396.6}
{"bond": "C-H", "radicals_formed": "C=C(C)C1C[CH]N1 + hydrogen atom, [H]", "enthalpy_of_homolysis_kj_per_mol": 394.1}
{"bond": "C-H", "radicals_formed": "[CH2]C(=C)C1CCN1 + hydrogen atom, [H]", "enthalpy_of_homolysis_kj_per_mol": 371.0}
{"bond": "C-H", "radicals_formed": "C=C(C)[C]1CCN1 + hydrogen atom, [H]", "enthalpy_of_homolysis_kj_per_mol": 336.0}

### C=CC1CCN1

{"bond": "C-H", "radicals_formed": "[CH]=CC1CCN1 + hydrogen atom, [H]", "enthalpy_of_homolysis_kj_per_mol": 464.8}
{"bond": "C-H", "radicals_formed": "C=[C]C1CCN1 + hydrogen atom, [H]", "enthalpy_of_homolysis_kj_per_mol": 454.6}
{"bond": "C-H", "radicals_formed": "C=CC1[CH]CN1 + hydrogen atom, [H]", "enthalpy_of_homolysis_kj_per_mol": 427.0}
{"bond": "C-C", "radicals_formed": "vinyl radical, [CH]=C + [CH]1CCN1", "enthalpy_of_homolysis_kj_per_mol": 410.3}
{"bond": "N-H", "radicals_formed": "C=CC1CC[N]1 + hydrogen atom, [H]", "enthalpy_of_homolysis_kj_per_mol": 397.5}
{"bond": "C-H", "radicals_formed": "C=CC1C[CH]N1 + hydrogen atom, [H]", "enthalpy_of_homolysis_kj_per_mol": 394.2}
{"bond": "C-H", "radicals_formed": "C=C[C]1CCN1 + hydrogen atom, [H]", "enthalpy_of_homolysis_kj_per_mol": 329.6}

### CC(=O)CC1CCN1

{"bond": "C-H", "radicals_formed": "CC(=O)CC1[CH]CN1 + hydrogen atom, [H]", "enthalpy_of_homolysis_kj_per_mol": 426.4}
{"bond": "C-H", "radicals_formed": "[CH2]C(=O)CC1CCN1 + hydrogen atom, [H]", "enthalpy_of_homolysis_kj_per_mol": 403.4}
{"bond": "N-H", "radicals_formed": "CC(=O)CC1CC[N]1 + hydrogen atom, [H]", "enthalpy_of_homolysis_kj_per_mol": 398.5}
{"bond": "C-H", "radicals_formed": "CC(=O)CC1C[CH]N1 + hydrogen atom, [H]", "enthalpy_of_homolysis_kj_per_mol": 393.6}
{"bond": "C-H", "radicals_formed": "CC(=O)C[C]1CCN1 + hydrogen atom, [H]", "enthalpy_of_homolysis_kj_per_mol": 390.1}
{"bond": "C-H", "radicals_formed": "CC(=O)[CH]C1CCN1 + hydrogen atom, [H]", "enthalpy_of_homolysis_kj_per_mol": 389.8}
{"bond": "C-C", "radicals_formed": "methyl radical, [CH3] + O=[C]CC1CCN1", "enthalpy_of_homolysis_kj_per_mol": 355.1}
{"bond": "C-C", "radicals_formed": "acetyl radical, C[C]=O + [CH2]C1CCN1", "enthalpy_of_homolysis_kj_per_mol": 352.9}
{"bond": "C-C", "radicals_formed": "[CH2]C(C)=O + [CH]1CCN1", "enthalpy_of_homolysis_kj_per_mol": 347.0}

### CC(=O)OC1CCN1

{"bond": "C-H", "radicals_formed": "CC(=O)OC1[CH]CN1 + hydrogen atom, [H]", "enthalpy_of_homolysis_kj_per_mol": 431.8}
{"bond": "N-H", "radicals_formed": "CC(=O)OC1CC[N]1 + hydrogen atom, [H]", "enthalpy_of_homolysis_kj_per_mol": 412.8}
{"bond": "C-H", "radicals_formed": "[CH2]C(=O)OC1CCN1 + hydrogen atom, [H]", "enthalpy_of_homolysis_kj_per_mol": 412.3}
{"bond": "C-O", "radicals_formed": "acetyl radical, C[C]=O + [O]C1CCN1", "enthalpy_of_homolysis_kj_per_mol": 411.6}
{"bond": "C-H", "radicals_formed": "CC(=O)O[C]1CCN1 + hydrogen atom, [H]", "enthalpy_of_homolysis_kj_per_mol": 402.2}
{"bond": "C-H", "radicals_formed": "CC(=O)OC1C[CH]N1 + hydrogen atom, [H]", "enthalpy_of_homolysis_kj_per_mol": 398.1}
{"bond": "C-C", "radicals_formed": "methyl radical, [CH3] + O=[C]OC1CCN1", "enthalpy_of_homolysis_kj_per_mol": 394.8}
{"bond": "C-O", "radicals_formed": "CC([O])=O + [CH]1CCN1", "enthalpy_of_homolysis_kj_per_mol": 385.4}

### CC1CCN1

{"bond": "C-H", "radicals_formed": "CC1[CH]CN1 + hydrogen atom, [H]", "enthalpy_of_homolysis_kj_per_mol": 425.7}
{"bond": "C-H", "radicals_formed": "[CH2]C1CCN1 + hydrogen atom, [H]", "enthalpy_of_homolysis_kj_per_mol": 423.0}
{"bond": "N-H", "radicals_formed": "CC1CC[N]1 + hydrogen atom, [H]", "enthalpy_of_homolysis_kj_per_mol": 394.6}
{"bond": "C-H", "radicals_formed": "CC1C[CH]N1 + hydrogen atom, [H]", "enthalpy_of_homolysis_kj_per_mol": 393.2}
{"bond": "C-H", "radicals_formed": "C[C]1CCN1 + hydrogen atom, [H]", "enthalpy_of_homolysis_kj_per_mol": 389.4}
{"bond": "C-C", "radicals_formed": "methyl radical, [CH3] + [CH]1CCN1", "enthalpy_of_homolysis_kj_per_mol": 366.2}